Computed reaction enthalpies from bond strengths (gas phase, 298.15 K, bond dissociation enthalpies in kJ/mol, machine-learned potential, ±2 kJ/mol)

COC(=O)c1csc(C(C)C)n1 + ammonia (N) -> methylamine (CN) + CC(C)c1nc(C(=O)O)cs1
Broken: C-O in COC(=O)c1csc(C(C)C)n1 367.1, N-H in ammonia (N) 448.6
Formed: C-N in methylamine (CN) 352.4, O-H in CC(C)c1nc(C(=O)O)cs1 464.9
ΔH = 815.7 - 817.3 = -1.6 kJ/mol